Computed conformers (isolated molecules, atoms numbered as in the SMILES, hydrogens last, ±0.4 kJ/mol)

CN(CS(=O)(=O)N[C@H]1N[C@@H](C(C)(C)C)CCCS1)c1ncco1:

conformer,shape,ΔE (kJ/mol)
1,C1-N2-C3-S4 79°; N2-C3-S4-O5 42°; C3-S4-N7-C8 -91°; S4-N7-C8-N9 81°; N9-C10-C11-C12 61°,0.00
2,C1-N2-C3-S4 -78°; N2-C3-S4-O5 26°; C3-S4-N7-C8 153°; S4-N7-C8-N9 64°; N9-C10-C11-C12 61°; hydrogen bond N7-H···N20 1.95 Å,0.23
3,C1-N2-C3-S4 74°; N2-C3-S4-O5 -61°; C3-S4-N7-C8 91°; S4-N7-C8-N9 -34°; N9-C10-C11-C12 -57°; hydrogen bond N9-H···O5 2.08 Å,10.42
4,C1-N2-C3-S4 72°; N2-C3-S4-O5 175°; C3-S4-N7-C8 -89°; S4-N7-C8-N9 117°; N9-C10-C11-C12 -62°,20.05
5,C1-N2-C3-S4 -87°; N2-C3-S4-O5 -71°; C3-S4-N7-C8 -55°; S4-N7-C8-N9 -23°; N9-C10-C11-C12 67°; hydrogen bond N9-H···O6 2.20 Å,29.81

CN(CS(=O)(=O)N[C@H]1NCN[C@H]2SCC[C@H]12)c1cnc[nH]1:

conformer,shape,ΔE (kJ/mol)
1,C1-N2-C3-S4 -125°; N2-C3-S4-O5 -63°; C3-S4-N7-C8 84°; S4-N7-C8-N9 -43°; C1-N2-C17-C18 -5°; N7 on C8 equatorial; S13 on C12 equatorial; C15 on C16 equatorial; hydrogen bond N21-H···O5 2.00 Å,0.00
2,C1-N2-C3-S4 129°; N2-C3-S4-O5 -169°; C3-S4-N7-C8 107°; S4-N7-C8-N9 81°; C1-N2-C17-C18 3°; N7 on C8 equatorial; S13 on C12 equatorial; C15 on C16 equatorial; hydrogen bond N21-H···O6 1.96 Å,10.61
3,C1-N2-C3-S4 -93°; N2-C3-S4-O5 56°; C3-S4-N7-C8 -86°; S4-N7-C8-N9 89°; C1-N2-C17-C18 -2°; hydrogen bond N21-H···N9 1.97 Å,15.73
4,C1-N2-C3-S4 -93°; N2-C3-S4-O5 -173°; C3-S4-N7-C8 -84°; S4-N7-C8-N9 91°; C1-N2-C17-C18 -3°; hydrogen bond N21-H···N9 1.97 Å,15.74
5,C1-N2-C3-S4 -64°; N2-C3-S4-O5 -170°; C3-S4-N7-C8 -61°; S4-N7-C8-N9 142°; C1-N2-C17-C18 -166°; N7 on C8 equatorial; S13 on C12 equatorial; C15 on C16 equatorial,28.71